## Geometry (calculated, isolated molecules, Å, at the energy minimum)

15
C5H7NOS
O -0.936 -0.478 1.988
C -0.743 0.635 1.127
N 0.379 1.227 -3.089
H -1.846 -0.485 2.285
H -0.849 1.574 1.675
H 0.857 1.410 -0.057
H 1.917 -0.800 -0.564
S -1.063 -1.941 -1.852
C 0.871 -0.749 -0.250
C 0.207 0.316 -2.393
H 0.642 -1.623 0.353
H -1.483 0.630 0.319
C 0.656 0.533 0.561
H 1.370 0.541 1.384
C 0.021 -0.791 -1.487
SMILES: N#CC(=S)CCCO